Calculated enthalpies of isomers (gas phase, 298.15 K)

C12H17NO4 (±0.012 eV)

| isomer | enthalpy above the lowest of these (eV) |
| --- | --- |
| CCO[C@@H]1CC[C@H](Cc2ncco2)[C@H]1C(=O)O | 0.000 |
| CCO[C@@H]1CC[C@@H](Cc2ncco2)[C@@H]1C(=O)O | 0.168 |
| CCO[C@@H]1CC[C@H](Cc2ncco2)[C@@H]1C(=O)O | 0.184 |
| CCO[C@@H]1CC[C@@H](Cc2ncco2)[C@H]1C(=O)O | 0.210 |

C4H5ClN2 (±0.007 eV)

| isomer | enthalpy above the lowest of these (eV) |
| --- | --- |
| C[C@@H]1[C@H](Cl)N1C#N | 0.000 |
| C[C@@H]1[C@@H](Cl)N1C#N | 0.003 |

C11H19NO (±0.01 eV)

| isomer | enthalpy above the lowest of these (eV) |
| --- | --- |
| CC(=O)NC1C[C@@H]2CCCC[C@H]2C1 | 0.000 |
| CC(=O)N[C@@H]1C[C@H]2CCCC[C@H]2C1 | 0.035 |
| CC(=O)N[C@H]1C[C@H]2CCCC[C@H]2C1 | 0.045 |

C17H21BrN4O (±0.04 eV)

| isomer | enthalpy above the lowest of these (eV) |
| --- | --- |
| O[C@@H](c1cncc2ccnnc12)[C@]1(Br)CCC[C@@H]2NCC[C@H]2C1 | 0.000 |
| NC/C(=C/[C@@H]1CC[C@@H](Br)C1)c1cc(NN)c2c[nH]cc2c1C=O | 0.388 |

C10H13ClN6O (±0.012 eV)

| isomer | enthalpy above the lowest of these (eV) |
| --- | --- |
| CC(C)[C@@H](Cc1ccn[nH]1)/N=C(\Cl)c1nnon1 | 0.000 |
| CC(C)[C@@H](Cc1ccn[nH]1)/N=C(/Cl)c1nnon1 | 0.179 |

C14H16O2 (±0.011 eV)

| isomer | enthalpy above the lowest of these (eV) |
| --- | --- |
| C=C(C)/C=C/OCC(=C)Oc1ccccc1 | 0.000 |
| C=C(C)/C=C\OCC(=C)Oc1ccccc1 | 0.032 |